Calculated positions (Å), relaxed molecules. Atoms in no particular order

atom,x (Å),y (Å),z (Å)
H1,0.884,-0.414,-1.051
H2,0.986,-0.422,1.876
H3,2.094,-2.319,-1.796
O4,1.484,-1.990,0.155
H5,-0.325,1.577,2.031
O6,-1.217,0.962,-1.078
C7,0.414,-0.097,1.014
C8,1.700,-2.860,-0.931
H9,2.425,-3.603,-0.612
H10,0.774,-3.363,-1.226
H11,-2.427,3.127,-0.640
C12,-1.847,2.850,0.235
C13,0.550,-0.984,-0.178
H14,-1.121,3.631,0.461
H15,-2.501,2.757,1.102
C16,-1.132,1.548,-0.013
C17,-0.320,1.019,1.103
H18,-0.418,-1.422,-0.448

SMILES: COC/C=C\C(C)=O


atom,x (Å),y (Å),z (Å)
N1,-0.034,-0.642,-0.191
C2,-0.566,1.905,-0.494
O3,-0.776,-0.399,-1.367
O4,-1.690,1.247,-2.494
F5,0.366,-1.069,2.550
H6,-0.083,-2.612,-0.877
H7,0.519,1.824,-0.416
C8,1.365,-1.648,1.908
C9,0.220,-1.882,-0.141
C10,-1.059,0.924,-1.530
H11,-1.456,3.124,-1.672
F12,2.203,-0.715,1.491
O13,0.920,-2.438,0.877
O14,-0.947,3.202,-0.857
H15,-0.979,1.629,0.477
F16,1.998,-2.451,2.736

SMILES: O=C(CO)O/N=C/OC(F)(F)F


atom,x (Å),y (Å),z (Å)
C1,-2.345,1.828,-1.022
H2,0.166,0.963,1.081
H3,-2.978,3.840,-1.432
C4,-1.459,1.007,-0.321
H5,3.367,-3.518,-1.103
O6,1.849,-3.951,1.775
C7,0.096,-2.173,0.620
C8,-2.293,3.208,-0.888
H9,4.215,-3.469,0.452
H10,3.455,-4.965,-0.075
C11,-1.347,3.782,-0.040
C12,-0.721,-1.318,0.057
H13,0.269,3.424,1.329
C14,2.109,-3.510,0.674
H15,1.532,-2.282,-0.878
C16,-1.540,-0.452,-0.494
C17,-0.457,2.969,0.671
N18,-1.236,6.358,0.222
H19,-2.342,-0.816,-1.130
H20,-3.079,1.380,-1.679
C21,-0.517,1.595,0.529
C22,3.360,-3.882,-0.078
H23,-0.094,-2.606,1.593
N24,1.284,-2.621,0.033
C25,-1.287,5.207,0.105

SMILES: CC(=O)NC=C=Cc1ccc(C#N)cc1


atom,x (Å),y (Å),z (Å)
H1,3.369,-2.430,-0.662
C2,-0.391,1.703,-0.132
C3,1.877,-2.713,0.853
H4,1.158,2.013,1.295
H5,0.316,-2.681,2.327
H6,2.890,-0.024,-0.942
H7,0.065,1.248,-2.201
C8,1.019,1.480,0.353
C9,2.598,-1.962,-0.067
F10,-2.552,-0.360,0.296
C11,0.612,-0.749,1.449
C12,2.325,-0.606,-0.225
C13,1.335,0.013,0.532
C14,-1.274,2.437,0.550
H15,-1.852,0.041,-2.831
H16,-1.004,2.884,1.496
C17,0.882,-2.102,1.612
H18,-2.272,2.616,0.176
F19,-3.523,-1.084,-1.481
H20,1.720,1.906,-0.369
H21,-0.173,-0.281,2.029
C22,-0.698,1.104,-1.442
C23,-1.764,0.391,-1.814
F24,-3.841,0.944,-0.833
C25,-2.909,-0.020,-0.944
H26,2.084,-3.766,0.977

SMILES: C=C(/C=C\C(F)(F)F)Cc1ccccc1


atom,x (Å),y (Å),z (Å)
O1,1.043,-1.815,0.239
O2,-1.555,1.372,0.697
H3,-1.271,0.120,3.690
H4,0.429,-1.760,-2.223
H5,0.080,-0.876,2.198
C6,0.360,-0.674,-2.223
H7,-2.433,1.341,3.116
N8,-0.147,-0.261,-0.928
H9,-0.379,-0.383,-2.966
C10,0.272,-0.875,0.187
N11,-0.257,-0.367,1.399
C12,-1.410,0.985,3.046
H13,2.441,-0.360,-1.786
H14,-0.762,0.532,-0.812
H15,-0.748,1.782,3.384
C16,1.715,-0.065,-2.541
H17,2.068,-0.411,-3.512
H18,1.655,1.022,-2.564
C19,-1.101,0.692,1.601

SMILES: CCNC(=O)NC(C)=O


atom,x (Å),y (Å),z (Å)
C1,0.576,-4.267,2.166
H2,-0.295,-1.885,0.631
O3,-0.750,3.704,-2.038
O4,-2.086,1.896,-2.098
H5,1.613,0.504,0.791
H6,-2.663,4.408,-2.432
H7,-1.094,0.036,-0.682
C8,-0.070,1.848,-0.820
C9,-1.085,2.445,-1.708
H10,-1.775,3.805,-3.839
C11,1.580,-3.177,2.327
C12,0.579,-1.327,0.931
C13,1.563,-1.945,1.797
C14,0.737,-0.062,0.492
H15,0.782,2.458,-0.552
F16,-0.476,-3.948,1.408
C17,-0.216,0.591,-0.374
H18,2.407,-1.313,2.048
H19,-1.286,5.345,-3.077
H20,2.406,-3.473,2.959
F21,1.143,-5.351,1.617
C22,-1.686,4.353,-2.905
F23,0.098,-4.647,3.359

SMILES: COC(=O)/C=C/C=C/C=C\C(F)(F)F


atom,x (Å),y (Å),z (Å)
O1,1.045,0.094,-0.371
O2,-2.184,0.903,1.426
H3,-0.750,-0.634,3.396
S4,-0.772,0.684,1.499
S5,2.716,-0.525,-2.362
C6,-1.006,0.239,-1.277
H7,-2.070,0.377,-1.349
H8,3.322,0.626,-2.044
H9,0.586,-1.060,2.290
C10,1.158,-0.105,-1.716
C11,-0.275,0.314,-0.135
H12,-0.251,-0.135,-3.367
C13,-0.064,-0.028,-2.314
O14,0.106,1.678,2.030
C15,-0.471,-0.823,2.362
H16,-1.090,-1.605,1.932

SMILES: CS(=O)(=O)c1ccc(S)o1


atom,x (Å),y (Å),z (Å)
C1,1.824,-0.392,-0.740
O2,-1.103,1.076,1.247
C3,-0.452,0.487,-0.967
H4,2.841,-0.101,-0.509
C5,1.432,1.952,-0.316
H6,0.958,2.750,-0.885
H7,-0.638,-0.242,-1.751
H8,-0.878,1.441,-1.276
C9,-1.142,0.027,0.301
H10,2.509,2.031,-0.449
C11,-0.578,-3.055,-1.485
H12,1.185,2.088,0.737
C13,0.411,-2.405,-1.231
C14,1.616,-1.721,-0.923
H15,-0.646,-0.864,0.698
H16,-2.733,0.408,2.339
C17,-1.683,0.684,2.471
H18,-2.181,-0.241,0.070
H19,-1.618,1.530,3.148
H20,-1.149,-0.168,2.903
H21,2.496,-2.343,-0.836
H22,-1.448,-3.615,-1.722
N23,0.980,0.671,-0.826

SMILES: C#C/C=C\N(C)CCOC